Isomers, computed (isolated molecules, 298.15 K):

CH5BS (±0.007 eV):

isomer: relative enthalpy (eV)
CBS: 0.000
BCS: 1.581

C14H16 (±0.01 eV):

C=CC/C=C/C=C/c1ccc(C)cc1: 0.000
C=CC/C=C\C=C\c1ccc(C)cc1: 0.049
C=CC/C=C/C=C\c1ccc(C)cc1: 0.102
C=CC/C=C\C=C/c1ccc(C)cc1: 0.156

C11H14F3N3O3S2 (±0.014 eV):

CN[C@H](O)[C@@H]([C@@H](C)c1scnc1C(F)(F)F)S(=O)(=O)CC#N: 0.000
CN[C@H](O)[C@H]([C@@H](C)c1scnc1C(F)(F)F)S(=O)(=O)CC#N: 0.007
CN[C@H](O)[C@H]([C@H](C)c1scnc1C(F)(F)F)S(=O)(=O)CC#N: 0.008
CN[C@H](O)[C@@H]([C@H](C)c1scnc1C(F)(F)F)S(=O)(=O)CC#N: 0.053

C9H14F3N (±0.01 eV):

FC(F)(F)[C@H]1CCC[C@@H](C2CC2)N1: 0.000
FC(F)(F)[C@H]1CCC[C@H](C2CC2)N1: 0.057

C12H18N2 (±0.03 eV):

N[C@H]1CCC[C@@H](Cc2ccccc2)N1: 0.000
NC[C@H]1CCC[C@@H](c2ccccc2)N1: 0.164
NCN1CCC(c2ccccc2)CC1: 0.403
C/N=C(\Cc1ccc(N)cc1)C(C)C: 0.538
NCC1CCN(c2ccccc2)CC1: 0.672
C/N=C(\Cc1ccc(C)cc1)N(C)C: 0.845
NC[C@H](Cc1ccc(N)cc1)C1CC1: 1.000
CN(C)C/C=N/CCc1ccccc1: 1.253

C10H20FN3 (±0.01 eV):

C[C@H]1CNC[C@]2(F)C[C@H](N)N[C@H](C)[C@@H]12: 0.000
C[C@H]1CNC[C@]2(F)C[C@@H](N)N[C@@H](C)[C@H]12: 0.119
C[C@H]1CNC[C@]2(F)C[C@H](N)N[C@H](C)[C@H]12: 0.125
C[C@H]1CNC[C@]2(F)C[C@@H](N)N[C@H](C)[C@H]12: 0.170

C18H24N2O2 (±0.014 eV):

N[C@H]1COCCc2ccc(/C=N/[C@@H]3CCC[C@H]4OC[C@@H]34)cc21: 0.000
N[C@H]1COCCc2ccc(/C=N/[C@H]3CCC[C@@H]4OC[C@H]34)cc21: 0.118
N[C@H]1COCCc2ccc(/C=N\[C@H]3CCC[C@@H]4OC[C@H]34)cc21: 0.242
N[C@H]1COCCc2ccc(/C=N\[C@H]3CCC[C@H]4OC[C@H]43)cc21: 0.327

C11H11NO5 (±0.012 eV):

CC(=O)OCC(=O)O/N=C/Oc1ccccc1: 0.000
CC(=O)OCC(=O)O/N=C\Oc1ccccc1: 0.012